# Geometry, calculated (isolated molecules, Å, at the energy minimum)

44
C15H20F3NO3S2
H 0.482 5.465 -0.181
C 0.623 -5.652 0.379
C 0.628 1.910 1.580
S -1.904 5.161 -0.031
C 0.220 -3.338 -0.788
O -1.582 1.829 -1.660
C -0.482 1.583 -1.226
H -0.551 4.133 2.370
H 0.143 -3.247 -2.922
C 1.520 -0.457 -1.958
H 1.469 -1.486 1.647
H 0.396 2.167 -1.549
F 0.219 -6.272 -0.732
C -0.231 5.366 0.635
H -0.572 -4.706 -2.242
H 1.758 -1.330 -2.564
C 1.101 -2.179 0.914
C 0.645 -4.177 0.192
H -0.253 6.310 1.178
C -0.180 0.450 -0.237
N 0.905 0.831 0.674
F 1.831 -6.128 0.693
C -1.932 1.140 1.492
C 0.286 -0.757 -1.095
O 0.313 3.068 0.825
H -2.184 2.072 0.989
H -1.652 4.087 -0.789
H 1.157 4.508 2.034
C -1.453 0.074 0.521
H -0.547 -0.956 -1.776
H -2.232 -0.106 -0.222
H -1.274 -0.851 1.066
F -0.204 -6.020 1.365
C -0.443 -3.640 -2.091
H 2.395 -0.259 -1.338
S -0.680 1.469 2.754
H -1.425 -3.168 -2.134
O 1.177 -3.494 1.237
H 1.363 0.383 -2.633
H -2.814 0.796 2.031
H 1.730 1.073 0.137
C 0.189 4.265 1.578
H 1.521 2.093 2.184
C 0.525 -2.012 -0.305

Structure: Cc1c([C@H](C)[C@@]2(C=O)CCS[C@H](OCCS)N2)coc1C(F)(F)F

44
C15H20F3NO3S2
C -0.072 -2.038 -3.433
H -0.643 -2.861 -3.873
C 0.451 -0.693 1.454
H -3.604 -1.251 0.224
H -1.910 -2.186 -1.635
O 2.116 2.347 0.182
H 1.560 -2.245 -4.798
C 1.001 0.673 1.163
H -0.055 -0.058 -1.004
C -1.962 -0.034 0.957
F 1.234 5.034 0.563
C -0.819 -1.005 0.605
C 1.526 -1.765 1.267
F 1.225 4.680 2.688
H 0.127 -0.700 2.499
H 0.473 -2.399 -2.561
H -1.598 0.986 0.822
C 1.762 4.281 1.533
H -1.493 -2.457 2.116
H -2.233 -0.159 2.010
H 1.165 -2.751 1.559
C 1.519 2.831 1.301
H -0.998 1.704 3.068
C 1.796 1.032 0.119
O -1.388 -3.355 0.320
C 0.820 1.867 1.955
C -1.501 -1.184 -1.769
S 1.944 -0.153 -3.787
C 0.883 -1.465 -4.453
H 0.341 -1.082 -5.315
H 0.444 1.228 3.953
H 2.397 -1.527 1.875
F 3.067 4.562 1.575
H 2.207 0.490 -0.716
H 1.831 -1.821 0.224
C 0.051 1.946 3.233
H -3.977 0.461 0.357
S -2.864 0.027 -1.670
C -1.265 -2.391 1.033
N -0.456 -0.970 -0.800
C -3.196 -0.247 0.090
H 0.954 0.716 -3.555
H 0.107 2.934 3.675
O -0.969 -1.000 -3.047

Structure: Cc1c([C@H](C)[C@@]2(C=O)CCS[C@@H](OCCS)N2)coc1C(F)(F)F

19
C7H9NO2
H -0.480 1.216 -0.821
H 1.149 -0.063 3.106
H 2.068 0.354 -0.226
H -1.003 -1.777 -0.857
C -1.152 -0.613 -2.648
C 1.027 -1.120 -1.417
C -0.052 1.189 1.910
C -0.514 -0.924 -1.328
H -1.214 -1.463 -3.347
H -0.404 -0.858 1.427
C 0.838 0.948 2.872
O 1.756 -1.885 -1.987
H -1.755 0.221 1.058
C -0.666 0.131 1.048
H -0.342 2.213 1.700
N 1.226 -0.056 -0.593
H 1.270 1.749 3.454
C -0.196 0.257 -0.390
O -1.557 0.480 -2.960

Structure: C=CC[C@H]1NC(=O)[C@@H]1C=O

29
C9H16N4
C -0.699 1.886 2.667
H 2.079 0.026 1.098
H 1.461 0.199 -1.210
H -1.867 0.336 1.739
C -0.643 0.442 -0.827
H -0.139 -2.985 -0.735
C -1.088 1.073 1.622
H 1.617 -2.996 -0.993
H -2.770 0.162 -0.482
H -1.157 1.826 3.645
H 2.171 -1.639 1.680
H -1.759 -1.185 0.075
C 2.081 -1.017 0.789
C 0.597 -0.448 -1.034
H -0.896 0.787 -2.940
N 0.884 2.927 1.383
C -0.784 1.377 -2.030
C -1.884 -0.434 -0.704
H 2.967 -1.186 0.159
C -0.411 1.256 0.428
N 0.561 2.179 0.345
H 0.944 -3.356 0.608
H 0.438 -1.031 -1.946
H -1.665 2.009 -1.925
H 0.089 2.018 -2.128
H -2.057 -0.949 -1.649
C 0.819 -2.738 -0.280
N 0.842 -1.337 0.100
N 0.269 2.797 2.547

Structure: CN(C)CC(C)(C)c1ccnnn1

28
C11H16O
C -0.974 -1.790 -1.293
H 1.178 -0.702 2.061
H -2.023 0.085 -1.618
H 0.476 2.582 0.330
H -0.665 -3.132 -2.966
H 1.873 1.399 2.839
H -0.516 -0.067 -2.534
O 2.513 5.263 3.209
C 1.420 3.861 1.667
C 0.909 0.165 1.467
H -2.873 -1.873 -0.239
C 0.148 -0.113 0.266
H 0.124 -2.178 0.568
H -0.152 0.714 -0.362
H -2.790 -2.911 -1.668
H -1.957 -3.382 -0.184
C 1.310 1.376 1.917
C -1.386 -0.611 -2.166
C -0.105 -2.752 -2.110
H 0.788 -2.249 -2.479
H 0.208 -3.603 -1.505
C -0.191 -1.364 -0.082
C 1.040 2.632 1.253
C -2.226 -2.534 -0.815
C 2.187 4.140 2.881
H 1.159 4.734 1.083
H -1.947 -0.971 -3.028
H 2.471 3.281 3.509

Structure: CC(C)(C)/C=C/C=C\C=C/C=O

12
C3H2F3N3O
N -0.840 1.384 -0.829
C -0.327 0.311 -0.254
N 0.113 2.283 -0.638
C 0.938 0.601 0.272
N 1.190 1.883 0.006
F -0.299 -1.724 1.615
H 0.016 3.224 -0.972
H 1.639 -0.015 0.800
C -0.544 -1.923 0.321
O -1.076 -0.831 -0.271
F -1.413 -2.901 0.198
F 0.604 -2.293 -0.245

Structure: FC(F)(F)Oc1cn[nH]n1